Calculated conformers of O=S(=O)(c1cnsc1)[C@@H]1CCCS1 (gas phase, atoms numbered as in the SMILES, hydrogens last, ±0.4 kJ/mol)

conformer	shape	ΔE (kJ/mol)
1	O1-S2-C4-C5 -156°; O1-S2-C9-C10 61°	0.0
2	O1-S2-C4-C5 19°; O1-S2-C9-C10 -56°	1.5
3	O1-S2-C4-C5 -24°; O1-S2-C9-C10 -66°	2.6
4	O1-S2-C4-C5 -166°; O1-S2-C9-C10 -51°	2.6
5	O1-S2-C4-C5 169°; O1-S2-C9-C10 45°	6.7